Computed bonds broken and formed (isolated molecules, 298.15 K, bond dissociation enthalpies in kJ/mol, ±2 kJ/mol):

O=CCNCC(=O)O + hydrogen peroxide, OO → O=C(O)CO + O=CCNO
Broken: C-N in O=CCNCC(=O)O 327.1, O-O in hydrogen peroxide, OO 209.5
Formed: C-O in O=C(O)CO 379.1, N-O in O=CCNO 259.9
ΔH = 536.6 - 639.0 = -102.4 kJ/mol

CNCc1nc[nH]n1 + ammonia, N → CNC(N)c1nc[nH]n1 + hydrogen, [H][H]
Broken: C-H in CNCc1nc[nH]n1 340.6, N-H in ammonia, N 448.6
Formed: C-N in CNC(N)c1nc[nH]n1 296.5, H-H in hydrogen, [H][H] 435.4
ΔH = 789.2 - 731.9 = 57.3 kJ/mol